Electron affinities of radicals (computed, isolated molecules, 298.15 K, machine-learned potential, ±0.5 kcal/mol)

| radical | anion | electron affinity (kcal/mol) |
| --- | --- | --- |
| C=CC1CCC([NH])C1 | C=CC1CCC([NH-])C1 | 21.8 |
| COC(=O)[C]1CCCO1 | COC(=O)[C-]1CCCO1 | 21.9 |
| C#Cc1nnc(C[NH])o1 | C#Cc1nnc(C[NH-])o1 | 34.8 |
| COC(=O)[C]1CCCCC1O | COC(=O)[C-]1CCCCC1O | 43.1 |
| [CH2]C(=O)OC(C)CCCc1ccccc1 | [CH2-]C(=O)OC(C)CCCc1ccccc1 | 47.0 |
| CCC1=C(NCN(C#Cc2ncccn2)c2nnn[nH]2)[N]C=C1 | CCc1cc[n-]c1NCN(C#Cc1ncccn1)c1nnn[nH]1 | 47.8 |
| C=CC(OC=CC[O])c1ccc(Cl)cc1 | C=CC(OC=CC[O-])c1ccc(Cl)cc1 | 49.1 |
| CN(C)CC=CC(=O)[CH]Br | CN(C)CC=CC(=O)[CH-]Br | 51.8 |
| COC(=O)C1CCCCC1[O] | COC(=O)C1CCCCC1[O-] | 52.5 |
| [C]#CC=CC1CC1C | [C-]#CC=CC1CC1C | 67.7 |
| CCc1cc[nH]c1NCN(C#Cc1ncccn1)C1=NN=N[N]1 | CCc1cc[nH]c1NCN(C#Cc1ncccn1)c1nnn[n-]1 | 91.2 |
| [C]#Cc1nnc(CN)o1 | [C-]#Cc1nnc(CN)o1 | 92.3 |